# Calculated deprotonation enthalpies (gas phase, 298.15 K, ±0.02 eV)

## CCNS(=O)(=O)c1cccc(C)c1

ion formed	atom	deprotonation enthalpy (eV)
CC[N-]S(=O)(=O)c1cccc(C)c1	N	14.934

## CCNS(=O)(=O)c1cccc(C=O)c1

ion formed	atom	deprotonation enthalpy (eV)
CC[N-]S(=O)(=O)c1cccc(C=O)c1	N	14.624